**Conformers, calculated (gas phase, atoms numbered as in the SMILES, hydrogens last, ±0.1 kcal/mol)**

**O=C(CS)C[C@@H](O)Br**

{"conformer": "1", "shape": "O1-C2-C3-S4 114°; C2-C3-S4-H11 -64°; O1-C2-C5-C6 52°; C2-C5-C6-O7 -60°; C5-C6-O7-H15 39°; hydrogen bond O7-H···O1 1.93 Å", "relative_energy_kcal_per_mol": 0.00}
{"conformer": "2", "shape": "O1-C2-C3-S4 -110°; C2-C3-S4-H11 54°; O1-C2-C5-C6 27°; C2-C5-C6-O7 -56°; C5-C6-O7-H15 48°; hydrogen bond O7-H···O1 1.92 Å", "relative_energy_kcal_per_mol": 0.45}
{"conformer": "3", "shape": "O1-C2-C3-S4 117°; C2-C3-S4-H11 84°; O1-C2-C5-C6 48°; C2-C5-C6-O7 -60°; C5-C6-O7-H15 40°; hydrogen bond O7-H···O1 1.91 Å", "relative_energy_kcal_per_mol": 1.25}
{"conformer": "4", "shape": "O1-C2-C3-S4 108°; C2-C3-S4-H11 -63°; O1-C2-C5-C6 74°; C2-C5-C6-O7 62°; C5-C6-O7-H15 -175°", "relative_energy_kcal_per_mol": 2.80}
{"conformer": "5", "shape": "O1-C2-C3-S4 -117°; C2-C3-S4-H11 -157°; O1-C2-C5-C6 34°; C2-C5-C6-O7 -58°; C5-C6-O7-H15 46°; hydrogen bond O7-H···O1 1.93 Å", "relative_energy_kcal_per_mol": 3.07}

**CO[C@@](O)(Cc1ccc(C#N)cc1)[S@@](C)=O**

{"conformer": "1", "shape": "C1-O2-C3-O4 36°; O2-C3-O4-H20 -93°; O2-C3-C5-C6 62°; C3-C5-C6-C7 101°; O2-C3-S14-C15 -22°; hydrogen bond O4-H···O16 1.87 Å", "relative_energy_kcal_per_mol": 0.00}
{"conformer": "2", "shape": "C1-O2-C3-O4 33°; O2-C3-O4-H20 -92°; O2-C3-C5-C6 -64°; C3-C5-C6-C7 92°; O2-C3-S14-C15 -24°; hydrogen bond O4-H···O16 1.91 Å", "relative_energy_kcal_per_mol": 1.18}
{"conformer": "3", "shape": "C1-O2-C3-O4 -51°; O2-C3-O4-H20 -148°; O2-C3-C5-C6 57°; C3-C5-C6-C7 103°; O2-C3-S14-C15 48°; hydrogen bond O4-H···O16 1.94 Å", "relative_energy_kcal_per_mol": 1.33}
{"conformer": "4", "shape": "C1-O2-C3-O4 -20°; O2-C3-O4-H20 -143°; O2-C3-C5-C6 -64°; C3-C5-C6-C7 94°; O2-C3-S14-C15 44°; hydrogen bond O4-H···O16 1.85 Å", "relative_energy_kcal_per_mol": 1.69}

**CO[C@@](O)(Cc1ccc(C#N)cc1)[S@](C)=O**

{"conformer": "1", "shape": "C1-O2-C3-O4 49°; O2-C3-O4-H20 -92°; O2-C3-C5-C6 70°; C3-C5-C6-C7 136°; O2-C3-S14-C15 -161°; hydrogen bond O4-H···O16 1.83 Å", "relative_energy_kcal_per_mol": 0.00}
{"conformer": "2", "shape": "C1-O2-C3-O4 -18°; O2-C3-O4-H20 -81°; O2-C3-C5-C6 -58°; C3-C5-C6-C7 94°; O2-C3-S14-C15 -165°; hydrogen bond O4-H···O16 1.86 Å", "relative_energy_kcal_per_mol": 0.86}
{"conformer": "3", "shape": "C1-O2-C3-O4 38°; O2-C3-O4-H20 -155°; O2-C3-C5-C6 -72°; C3-C5-C6-C7 -96°; O2-C3-S14-C15 -81°; hydrogen bond O4-H···O16 2.07 Å", "relative_energy_kcal_per_mol": 1.93}
{"conformer": "4", "shape": "C1-O2-C3-O4 -177°; O2-C3-O4-H20 -74°; O2-C3-C5-C6 -46°; C3-C5-C6-C7 -46°; O2-C3-S14-C15 -174°; hydrogen bond O4-H···O16 1.92 Å", "relative_energy_kcal_per_mol": 2.52}
{"conformer": "5", "shape": "C1-O2-C3-O4 42°; O2-C3-O4-H20 87°; O2-C3-C5-C6 -79°; C3-C5-C6-C7 -96°; O2-C3-S14-C15 -55°", "relative_energy_kcal_per_mol": 3.47}

**O=C1CC[C@@H](C2CC2)N1**

{"conformer": "1", "shape": "C4-C5-C6-C7 -159°", "relative_energy_kcal_per_mol": 0.00}
{"conformer": "2", "shape": "C4-C5-C6-C7 -161°", "relative_energy_kcal_per_mol": 0.42}
{"conformer": "3", "shape": "C4-C5-C6-C7 79°", "relative_energy_kcal_per_mol": 0.77}
{"conformer": "4", "shape": "C4-C5-C6-C7 149°", "relative_energy_kcal_per_mol": 1.13}
{"conformer": "5", "shape": "C4-C5-C6-C7 21°", "relative_energy_kcal_per_mol": 1.99}

**CN[C@H]1CC[C@@](O)(S(N)(=O)=O)CC1**

{"conformer": "1", "shape": "C1-N2-C3-C4 171°; C5-C6-O7-H23 178°; C5-C6-S8-N9 -53°; C6-S8-N9-H24 -104°; N2 on C3 axial; O7 on C6 axial; S8 on C6 equatorial", "relative_energy_kcal_per_mol": 0.00}
{"conformer": "2", "shape": "C1-N2-C3-C4 169°; C5-C6-O7-H23 -180°; C5-C6-S8-N9 -167°; C6-S8-N9-H24 -116°; N2 on C3 axial; O7 on C6 axial; S8 on C6 equatorial", "relative_energy_kcal_per_mol": 1.13}
{"conformer": "3", "shape": "C1-N2-C3-C4 64°; C5-C6-O7-H23 -178°; C5-C6-S8-N9 -169°; C6-S8-N9-H24 -116°; N2 on C3 axial; O7 on C6 axial; S8 on C6 equatorial", "relative_energy_kcal_per_mol": 2.26}
{"conformer": "4", "shape": "C1-N2-C3-C4 64°; C5-C6-O7-H23 175°; C5-C6-S8-N9 72°; C6-S8-N9-H24 -126°; N2 on C3 axial; O7 on C6 axial; S8 on C6 equatorial", "relative_energy_kcal_per_mol": 2.87}
{"conformer": "5", "shape": "C1-N2-C3-C4 161°; C5-C6-O7-H23 59°; C5-C6-S8-N9 177°; C6-S8-N9-H24 58°", "relative_energy_kcal_per_mol": 4.97}

**OCCc1nc2c(c(/C(F)=N/O)n1)SC2**

{"conformer": "1", "shape": "H16-O1-C2-C3 -65°; O1-C2-C3-C4 68°; C2-C3-C4-N5 163°; C7-C8-C9-F10 178°; C9-N11-O12-H21 -180°; hydrogen bond O1-H···N13 2.13 Å", "relative_energy_kcal_per_mol": 0.00}
{"conformer": "2", "shape": "H16-O1-C2-C3 -58°; O1-C2-C3-C4 72°; C2-C3-C4-N5 -33°; C7-C8-C9-F10 179°; C9-N11-O12-H21 180°; hydrogen bond O1-H···N5 2.09 Å", "relative_energy_kcal_per_mol": 0.55}
{"conformer": "3", "shape": "H16-O1-C2-C3 -65°; O1-C2-C3-C4 67°; C2-C3-C4-N5 163°; C7-C8-C9-F10 -1°; C9-N11-O12-H21 -180°; hydrogen bond O1-H···N13 2.11 Å", "relative_energy_kcal_per_mol": 1.40}
{"conformer": "4", "shape": "H16-O1-C2-C3 49°; O1-C2-C3-C4 55°; C2-C3-C4-N5 74°; C7-C8-C9-F10 -179°; C9-N11-O12-H21 180°", "relative_energy_kcal_per_mol": 2.34}
{"conformer": "5", "shape": "H16-O1-C2-C3 -57°; O1-C2-C3-C4 71°; C2-C3-C4-N5 -34°; C7-C8-C9-F10 0°; C9-N11-O12-H21 -180°; hydrogen bond O1-H···N5 2.09 Å", "relative_energy_kcal_per_mol": 2.75}